Proton affinities, calculated (isolated molecules, 298.15 K, ±0.5 kcal/mol):

N#CCC(=O)CN:

| ion formed | atom | proton affinity (kcal/mol) |
| --- | --- | --- |
| N#CCC(=O)C[NH3+] | N | 210.0 |
| [NH+]#CCC(=O)CN | N | 191.6 |

COCC1=CC1:

| ion formed | atom | proton affinity (kcal/mol) |
| --- | --- | --- |
| C[OH+]CC1=CC1 | O | 191.9 |

C=CCC(=O)CCN:

| ion formed | atom | proton affinity (kcal/mol) |
| --- | --- | --- |
| C=CCC(=O)CC[NH3+] | N | 226.1 |

C#CCC1C=CNC=C1:

| ion formed | atom | proton affinity (kcal/mol) |
| --- | --- | --- |
| C#CCC1C=C[NH2+]C=C1 | N | 210.9 |

COC1COOO1:

| ion formed | atom | proton affinity (kcal/mol) |
| --- | --- | --- |
| C[OH+]C1COOO1 | O | 185.5 |
| COC1CO[OH+]O1 | O | 167.4 |

C=CC=CC(O)C(C)=O:

| ion formed | atom | proton affinity (kcal/mol) |
| --- | --- | --- |
| C=CC=CC([OH2+])C(C)=O | O | 197.8 |

Cc1ncc(C#N)cn1:

| ion formed | atom | proton affinity (kcal/mol) |
| --- | --- | --- |
| Cc1ncc(C#N)c[nH+]1 | N | 204.6 |
| Cc1ncc(C#[NH+])cn1 | N | 186.7 |

NCOC(=O)C(O)S:

| ion formed | atom | proton affinity (kcal/mol) |
| --- | --- | --- |
| [NH3+]COC(=O)C(O)S | N | 207.4 |
| NCOC(=O)C(O)[SH2+] | S | 187.5 |

CC(C)c1cn[nH]n1:

| ion formed | atom | proton affinity (kcal/mol) |
| --- | --- | --- |
| CC(C)c1cn[nH][nH+]1 | N | 205.6 |
| CC(C)c1c[nH+][nH]n1 | N | 203.7 |

CSC=O:

| ion formed | atom | proton affinity (kcal/mol) |
| --- | --- | --- |
| CSC=[OH+] | O | 192.2 |
| C[SH+]C=O | S | 177.7 |